# Calculated bonds broken and formed (gas phase, 298.15 K, bond dissociation enthalpies in kJ/mol, ±2 kJ/mol)

CC(=O)OC=COCP(C)C + ammonia (N) -> CC(=O)OC=COCN + CPC: ΔH 30 kJ/mol
  broken: C-P in CC(=O)OC=COCP(C)C 290, N-H in ammonia (N) 449
  formed: C-N in CC(=O)OC=COCN 374, P-H in CPC 335